## Electron affinities of radicals (calculated, gas phase, 298.15 K, machine-learned potential, ±0.02 eV)

| radical | anion | electron affinity (eV) |
| --- | --- | --- |
| O=C([CH]CO)CCc1ccccc1 | O=C([CH-]CO)CCc1ccccc1 | 2.330 |
| O=C([CH]Cc1ccccc1)CCO | O=C([CH-]Cc1ccccc1)CCO | 2.423 |
| [O]CCC(=O)CCc1ccccc1 | O=C(CC[O-])CCc1ccccc1 | 2.568 |